## Isomers of C8H17NO2, calculated (isolated molecules, 298.15 K, machine-learned potential, ±2 kJ/mol)

{"isomer": "CCO[C@]1(O)CC[C@@H](NC)C1", "relative_enthalpy_kj_per_mol": 33.0}
{"isomer": "OCCCC[C@H]1CC[C@@H](O)N1", "relative_enthalpy_kj_per_mol": 22.3}
{"isomer": "CCCO[C@H]1CCC[C@H]1NO", "relative_enthalpy_kj_per_mol": 177.0}
{"isomer": "OCC[C@H]1CCC[C@@H](NO)C1", "relative_enthalpy_kj_per_mol": 134.7}
{"isomer": "CCO[C@H]1OCC[C@H](C)[C@H]1N", "relative_enthalpy_kj_per_mol": 21.8}
{"isomer": "CO[C@H]1CC[C@H](CCO)CN1", "relative_enthalpy_kj_per_mol": 54.8}
{"isomer": "NC[C@H](O)C[C@@H]1CCCOC1", "relative_enthalpy_kj_per_mol": 28.6}
{"isomer": "NC1(OCCO)CCCCC1", "relative_enthalpy_kj_per_mol": 0.0}